**Geometry (computed, isolated molecules, Å, at the energy minimum)**

17
C6H10S
C -1.944 2.929 0.443
H -0.013 -2.217 0.676
H 2.304 -0.395 -0.208
H 3.498 -2.504 -0.415
C 1.803 -1.329 0.021
H -2.851 2.409 0.736
H 1.987 -3.425 0.116
C -0.901 0.675 -0.630
C 0.366 -1.221 0.444
C -0.476 -0.593 -0.626
H 0.295 -0.617 1.352
S -0.506 1.855 0.603
H -1.489 1.053 -1.458
C 2.465 -2.479 -0.100
H -2.033 3.294 -0.578
H -1.782 3.774 1.107
H -0.722 -1.208 -1.484
SMILES: C=CC/C=C\SC

23
C11H11F
C 1.942 -2.716 -0.038
C 0.385 -0.921 -0.554
C 0.880 -1.484 1.755
F 2.402 -3.213 2.210
C -0.202 2.155 -0.480
C -1.312 2.562 0.451
C 0.200 -0.716 0.817
C -0.599 1.177 -1.542
C -2.519 2.001 0.506
H -0.619 -0.685 -2.461
H 0.628 1.759 0.110
H 0.737 -1.339 2.816
H 1.390 -2.127 -2.017
H -0.505 0.030 1.157
C 1.250 -1.942 -0.960
H -3.261 2.349 1.210
H -1.146 1.590 -2.382
C -0.322 -0.133 -1.576
H -1.078 3.377 1.127
H 0.178 3.058 -0.966
H 2.618 -3.500 -0.345
H -2.791 1.184 -0.149
C 1.744 -2.466 1.308
SMILES: C=CC/C=C\c1ccc(F)cc1

11
C4H6O
H -0.315 1.979 0.952
C 0.578 0.098 0.635
H -0.160 0.886 -1.202
H 1.117 -0.726 1.090
C 0.223 1.143 1.379
H 0.470 1.193 2.430
O -0.652 -2.161 -1.567
C 0.240 -0.056 -0.819
H 1.108 -0.347 -1.407
H -1.788 -0.890 -0.505
C -0.820 -1.119 -0.985
SMILES: C=CCC=O

22
C8H14
C -3.210 0.193 -1.653
C 1.491 0.659 1.039
H 0.852 -1.362 0.644
H 0.578 0.649 -1.681
H -3.671 -0.554 -1.007
H 1.848 1.515 0.459
C 2.491 0.313 2.095
H -1.227 -1.504 -0.500
C -1.903 -0.330 -2.243
C 2.231 0.290 3.402
C -0.921 -0.714 -1.181
H 2.189 -0.818 -0.356
H -3.924 0.444 -2.437
H -1.457 0.425 -2.892
C 0.274 -0.147 -1.007
H 0.550 0.959 1.504
H -2.118 -1.200 -2.869
H 2.987 0.017 4.124
H -3.031 1.085 -1.054
H 3.484 0.043 1.751
C 1.235 -0.510 0.080
H 1.251 0.549 3.781
SMILES: C=CCC/C=C/CC

20
C7H12O
H -0.038 -1.430 -1.490
H 1.028 1.598 1.385
H -0.919 -1.301 2.644
C -1.050 0.466 -1.475
H 1.014 -1.477 1.197
C 0.649 -0.495 1.485
C -0.037 1.226 -1.046
H 2.455 0.581 1.223
H 2.068 1.473 -0.946
H 1.572 -0.204 -1.025
C 1.404 0.674 0.940
H -0.211 2.294 -0.965
C -0.424 -0.414 2.273
C 1.316 0.765 -0.595
C -1.049 -1.027 -1.578
H -0.822 0.545 2.579
O -1.906 -1.606 -0.600
H -1.610 -1.271 0.252
H -1.449 -1.344 -2.540
H -1.990 0.947 -1.718
SMILES: C=CCC/C=C\CO

16
C6H9F
C 0.281 -1.147 -2.588
H -0.740 1.131 -0.169
C -1.429 0.932 2.352
H 0.936 1.450 0.249
H -2.240 1.267 1.719
F 0.646 -1.038 -3.878
H 1.779 0.105 -1.889
H -0.577 -1.790 -2.455
C 0.113 0.743 0.390
C 0.529 -0.614 -0.187
C 0.934 -0.518 -1.624
H -1.629 0.838 3.409
H 1.361 -1.008 0.402
H 0.561 0.317 2.506
H -0.296 -1.321 -0.078
C -0.230 0.652 1.843
SMILES: C=CCC/C=C/F